Relaxed molecules: calculated positions (Å); atoms in no particular order

atom x y z
C1 -0.12 1.80 0.63
N2 -0.78 -0.29 -2.18
H3 -1.19 0.56 -1.81
O4 1.25 -1.05 2.13
H5 -1.52 -0.77 -2.68
H6 1.79 -0.88 -0.54
C7 -1.39 -1.51 -0.06
H8 -0.73 1.27 1.35
O9 -2.56 -1.75 -0.28
C10 0.52 -1.06 1.17
H11 -1.22 -1.89 2.01
C12 -0.33 -1.12 -1.09
H13 1.73 1.28 1.74
H14 -0.58 2.68 0.21
H15 1.91 2.70 0.61
H16 0.97 1.38 -1.24
C17 1.37 1.81 0.87
C18 0.81 0.99 -0.25
H19 0.02 -2.07 -1.51
C20 0.81 -0.52 -0.23
N21 -0.77 -1.56 1.17

Bonds of each atom but hydrogen, with their lengths:
C1: H8 1.08, H14 1.08, C17 1.51, C18 1.52
N2: H3 1.01, H5 1.01, C12 1.44
O4: C10 1.21
C7: O9 1.21, C12 1.53, N21 1.38
O9: C7 1.21
C10: O4 1.21, C20 1.53, N21 1.38
C12: N2 1.44, C7 1.53, H19 1.10, C20 1.55
C17: C1 1.51, H13 1.08, H15 1.07, C18 1.50
C18: C1 1.52, H16 1.08, C17 1.50, C20 1.51
C20: H6 1.09, C10 1.53, C12 1.55, C18 1.51
N21: C7 1.38, C10 1.38, H11 1.01

Double bonds: O4=C10, C7=O9

SMILES: N[C@@H]1C(=O)NC(=O)[C@@H]1C1CC1

Atoms in the order of the SMILES: N2, C12, C7, O9, N21, C10, O4, C20, C18, C17, C1


atom x y z
C1 2.86 0.59 1.54
O2 -3.04 -0.68 -0.99
H3 -1.65 0.09 1.21
H4 0.73 -0.97 1.92
C5 -0.25 -0.97 0.02
O6 -0.53 -1.82 -0.80
C7 -1.15 0.23 0.25
C8 -2.21 0.39 -0.82
C9 1.97 0.04 0.53
H10 2.29 0.10 -0.51
H11 3.80 1.04 1.25
H12 -2.82 1.27 -0.62
O13 1.70 1.31 1.11
H14 2.81 0.21 2.55
N15 -1.50 0.76 -2.14
H16 -2.47 -1.44 -1.19
C17 1.00 -1.06 0.86
O18 -1.69 0.07 -3.11
H19 -0.54 1.13 0.34
O20 -0.77 1.74 -2.08
H21 1.45 -2.04 0.68

Bonds of each atom but hydrogen, with their lengths:
C1: C9 1.45, H11 1.08, O13 1.43, H14 1.08
O2: C8 1.36, H16 0.97
C5: O6 1.21, C7 1.52, C17 1.51
O6: C5 1.21
C7: H3 1.09, C5 1.52, C8 1.51, H19 1.09
C8: O2 1.36, C7 1.51, H12 1.09, N15 1.54
C9: C1 1.45, H10 1.09, O13 1.42, C17 1.50
O13: C1 1.43, C9 1.42
N15: C8 1.54, O18 1.21, O20 1.22
C17: H4 1.10, C5 1.51, C9 1.50, H21 1.09
O18: N15 1.21
O20: N15 1.22

Double bonds: C5=O6, N15=O18

SMILES: O=C(C[C@@H]1CO1)C[C@H](O)[N+](=O)[O-]

Atoms in the order of the SMILES: O6, C5, C17, C9, C1, O13, C7, C8, O2, N15, O18, O20


atom x y z
C1 1.06 -2.22 1.41
C2 -0.95 2.63 0.14
C3 0.08 -0.11 0.29
H4 0.97 0.46 0.57
H5 -1.26 3.66 0.07
H6 0.53 -0.65 -2.23
F7 1.06 -1.38 2.51
C8 0.46 -1.56 0.19
H9 -1.13 2.30 -1.92
H10 -0.63 0.00 1.12
O11 0.43 0.30 -2.08
H12 -1.40 -0.16 -1.25
H13 -0.71 2.25 1.12
C14 -0.50 0.43 -1.01
H15 2.09 -2.49 1.18
C16 -0.89 1.87 -0.95
O17 0.32 -2.23 -0.81
H18 0.49 -3.12 1.65

Bonds of each atom but hydrogen, with their lengths:
C1: F7 1.38, C8 1.51, H15 1.09, H18 1.09
C2: H5 1.08, H13 1.08, C16 1.33
C3: H4 1.09, C8 1.50, H10 1.10, C14 1.52
F7: C1 1.38
C8: C1 1.51, C3 1.50, O17 1.21
O11: H6 0.97, C14 1.42
C14: C3 1.52, O11 1.42, H12 1.10, C16 1.49
C16: C2 1.33, H9 1.09, C14 1.49
O17: C8 1.21

Double bonds: C2=C16, C8=O17

SMILES: C=C[C@@H](O)CC(=O)CF

Atoms in the order of the SMILES: C2, C16, C14, O11, C3, C8, O17, C1, F7


atom x y z
S1 -0.70 0.87 1.92
O2 -0.74 -0.56 1.72
H3 -2.18 -0.01 -1.94
H4 -0.28 -0.48 -3.21
H5 2.18 -1.70 -0.66
H6 -0.45 -2.43 -1.73
C7 0.38 1.54 0.74
H8 0.76 -1.70 0.16
N9 -0.25 0.31 -1.29
C10 0.53 -1.96 -1.86
C11 0.18 1.18 3.42
H12 -1.81 -0.84 -0.41
H13 1.04 -2.51 -2.65
C14 0.35 -0.51 -2.32
H15 1.05 2.29 1.12
N16 1.26 -2.13 -0.61
H17 1.45 1.40 -1.04
C18 -1.65 0.07 -0.99
H19 -0.44 0.78 4.21
H20 1.14 0.68 3.39
H21 -2.05 0.91 -0.43
O22 -1.94 1.57 2.01
H23 0.29 2.26 3.55
C24 0.55 1.08 -0.52
H25 1.32 -0.08 -2.57

Bonds of each atom but hydrogen, with their lengths:
S1: O2 1.44, C7 1.73, C11 1.77, O22 1.43
O2: S1 1.44
C7: S1 1.73, H15 1.08, C24 1.35
N9: C14 1.45, C18 1.45, C24 1.35
C10: H6 1.09, H13 1.09, C14 1.53, N16 1.46
C11: S1 1.77, H19 1.08, H20 1.08, H23 1.09
C14: H4 1.09, N9 1.45, C10 1.53, H25 1.09
N16: H5 1.02, H8 1.01, C10 1.46
C18: H3 1.09, N9 1.45, H12 1.09, H21 1.09
O22: S1 1.43
C24: C7 1.35, N9 1.35, H17 1.09

Double bonds: S1=O2, S1=O22, C7=C24

SMILES: CN(/C=C\S(C)(=O)=O)CCN

Atoms in the order of the SMILES: C18, N9, C24, C7, S1, C11, O2, O22, C14, C10, N16